**Conformers of C[C@@H]1N[C@H]2CCC[C@@]2(C)CCO1 (computed, gas phase, atoms numbered as in the SMILES, hydrogens last, machine-learned potential, ±0.1 kcal/mol)**

conformer,shape,energy above the lowest (kcal/mol)
1,differs in other angles,0.00
2,differs in other angles,1.04
3,differs in other angles,1.89
4,differs in other angles,3.20
5,differs in other angles,3.92